Bond dissociation enthalpies (computed, gas phase, 298.15 K, some bonds left out, ±2 kJ/mol):

O=C(Br)Cc1ccc(F)cc1

bond: radicals formed; bond dissociation enthalpy (kJ/mol)
C-F: O=C(Br)Cc1cc[c]cc1 + fluorine atom, [F]; 530
C-H: O=C(Br)Cc1c[c]c(F)cc1 + hydrogen atom, [H]; 483
C-H: O=C(Br)Cc1[c]cc(F)cc1 + hydrogen atom, [H]; 474
C-C: [CH2]C(=O)Br + Fc1cc[c]cc1; 412
C-H: O=C(Br)[CH]c1ccc(F)cc1 + hydrogen atom, [H]; 348
C-Br: O=[C]Cc1ccc(F)cc1 + bromine atom, [Br]; 291

O=C(Br)Cc1ccccc1

C-H: O=C(Br)Cc1[c]cccc1 + hydrogen atom, [H]; 474
C-H: O=C(Br)Cc1cc[c]cc1 + hydrogen atom, [H]; 473
C-H: O=C(Br)Cc1c[c]ccc1 + hydrogen atom, [H]; 473
C-C: [CH2]C(=O)Br + phenyl radical, [c]1ccccc1; 410
C-H: O=C(Br)[CH]c1ccccc1 + hydrogen atom, [H]; 349
C-Br: O=[C]Cc1ccccc1 + bromine atom, [Br]; 291

O=C(CB(O)O)Oc1ccccc1

B-O: O=C(C[B]O)Oc1ccccc1 + hydroxyl radical, [OH]; 631
O-H: [O]B(O)CC(=O)Oc1ccccc1 + hydrogen atom, [H]; 489
C-H: O=C(CB(O)O)Oc1[c]cccc1 + hydrogen atom, [H]; 477
C-H: O=C(CB(O)O)Oc1cc[c]cc1 + hydrogen atom, [H]; 475
C-H: O=C(CB(O)O)Oc1c[c]ccc1 + hydrogen atom, [H]; 473
C-B: [CH2]C(=O)Oc1ccccc1 + O[B]O; 439
C-O: [O]C(=O)CB(O)O + phenyl radical, [c]1ccccc1; 425
C-H: O=C([CH]B(O)O)Oc1ccccc1 + hydrogen atom, [H]; 393
C-O: O=[C]CB(O)O + phenoxy radical, [O]c1ccccc1; 325

O=C(CB(O)O)c1ccc([N+](=O)[O-])cc1

B-O: O=C(C[B]O)c1ccc([N+](=O)[O-])cc1 + hydroxyl radical, [OH]; 644
O-H: [O]B(O)CC(=O)c1ccc([N+](=O)[O-])cc1 + hydrogen atom, [H]; 490
C-H: O=C(CB(O)O)c1c[c]c([N+](=O)[O-])cc1 + hydrogen atom, [H]; 485
C-H: O=C(CB(O)O)c1[c]cc([N+](=O)[O-])cc1 + hydrogen atom, [H]; 472
C-B: [CH2]C(=O)c1ccc([N+](=O)[O-])cc1 + O[B]O; 430
C-C: O=[C]CB(O)O + O=[N+]([O-])c1cc[c]cc1; 412
C-H: O=C([CH]B(O)O)c1ccc([N+](=O)[O-])cc1 + hydrogen atom, [H]; 385
C-C: O=[C]c1ccc([N+](=O)[O-])cc1 + [CH2]B(O)O; 358

O=C(CC(F)(F)F)c1ccc(C(F)(F)F)cc1

C-F: O=C(C[C](F)F)c1ccc(C(F)(F)F)cc1 + fluorine atom, [F]; 528
C-F: O=C(CC(F)(F)F)c1ccc([C](F)F)cc1 + fluorine atom, [F]; 487
C-H: O=C(CC(F)(F)F)c1c[c]c(C(F)(F)F)cc1 + hydrogen atom, [H]; 479
C-H: O=C(CC(F)(F)F)c1[c]cc(C(F)(F)F)cc1 + hydrogen atom, [H]; 469
C-C: O=C(CC(F)(F)F)c1cc[c]cc1 + F[C](F)F; 457
C-H: O=C([CH]C(F)(F)F)c1ccc(C(F)(F)F)cc1 + hydrogen atom, [H]; 411
C-C: O=[C]CC(F)(F)F + FC(F)(F)c1cc[c]cc1; 406
C-C: [CH2]C(=O)c1ccc(C(F)(F)F)cc1 + F[C](F)F; 380
C-C: O=[C]c1ccc(C(F)(F)F)cc1 + [CH2]C(F)(F)F; 348

O=C(CC(F)F)Oc1ccccc1

C-F: O=C(C[CH]F)Oc1ccccc1 + fluorine atom, [F]; 508
C-H: O=C(CC(F)F)Oc1[c]cccc1 + hydrogen atom, [H]; 480
C-H: O=C(CC(F)F)Oc1cc[c]cc1 + hydrogen atom, [H]; 475
C-H: O=C(CC(F)F)Oc1c[c]ccc1 + hydrogen atom, [H]; 473
C-H: O=C(C[C](F)F)Oc1ccccc1 + hydrogen atom, [H]; 431
C-O: [O]C(=O)CC(F)F + phenyl radical, [c]1ccccc1; 428
C-H: O=C([CH]C(F)F)Oc1ccccc1 + hydrogen atom, [H]; 412
C-C: [CH2]C(=O)Oc1ccccc1 + F[CH]F; 379
C-O: O=[C]CC(F)F + phenoxy radical, [O]c1ccccc1; 324

O=C(CC(F)F)c1ccc(C(F)(F)F)cc1

C-F: O=C(C[CH]F)c1ccc(C(F)(F)F)cc1 + fluorine atom, [F]; 505
C-F: O=C(CC(F)F)c1ccc([C](F)F)cc1 + fluorine atom, [F]; 488
C-H: O=C(CC(F)F)c1c[c]c(C(F)(F)F)cc1 + hydrogen atom, [H]; 479
C-H: O=C(CC(F)F)c1[c]cc(C(F)(F)F)cc1 + hydrogen atom, [H]; 470
C-C: O=C(CC(F)F)c1cc[c]cc1 + F[C](F)F; 458
C-H: O=C(C[C](F)F)c1ccc(C(F)(F)F)cc1 + hydrogen atom, [H]; 430
C-C: O=[C]CC(F)F + FC(F)(F)c1cc[c]cc1; 412
C-H: O=C([CH]C(F)F)c1ccc(C(F)(F)F)cc1 + hydrogen atom, [H]; 402
C-C: [CH2]C(=O)c1ccc(C(F)(F)F)cc1 + F[CH]F; 370
C-C: O=[C]c1ccc(C(F)(F)F)cc1 + [CH2]C(F)F; 356

O=C(CC(F)F)c1ccc(F)cc1

C-F: O=C(CC(F)F)c1cc[c]cc1 + fluorine atom, [F]; 530
C-F: O=C(C[CH]F)c1ccc(F)cc1 + fluorine atom, [F]; 506
C-H: O=C(CC(F)F)c1c[c]c(F)cc1 + hydrogen atom, [H]; 483
C-H: O=C(CC(F)F)c1[c]cc(F)cc1 + hydrogen atom, [H]; 469
C-H: O=C(C[C](F)F)c1ccc(F)cc1 + hydrogen atom, [H]; 430
C-C: O=[C]CC(F)F + Fc1cc[c]cc1; 420
C-H: O=C([CH]C(F)F)c1ccc(F)cc1 + hydrogen atom, [H]; 403
C-C: [CH2]C(=O)c1ccc(F)cc1 + F[CH]F; 372
C-C: O=[C]c1ccc(F)cc1 + [CH2]C(F)F; 355